Conformers of CO[C@@H]1CC[C@@](C)([Si](C)(C)C[N+](=O)[O-])C1 (computed, gas phase, atoms numbered as in the SMILES, hydrogens last, machine-learned potential, ±0.1 kcal/mol)

| conformer | shape | ΔE (kcal/mol) |
| --- | --- | --- |
| 1 | C1-O2-C3-C4 -172°; C5-C6-Si8-C9 59°; C6-Si8-C11-N12 -52°; Si8-C11-N12-O13 101° | 0.00 |
| 2 | C1-O2-C3-C4 -75°; C5-C6-Si8-C9 47°; C6-Si8-C11-N12 55°; Si8-C11-N12-O13 78° | 0.37 |
| 3 | C1-O2-C3-C4 -171°; C5-C6-Si8-C9 173°; C6-Si8-C11-N12 173°; Si8-C11-N12-O13 85° | 0.53 |
| 4 | C1-O2-C3-C4 -170°; C5-C6-Si8-C9 53°; C6-Si8-C11-N12 175°; Si8-C11-N12-O13 86° | 0.59 |
| 5 | C1-O2-C3-C4 -77°; C5-C6-Si8-C9 -66°; C6-Si8-C11-N12 179°; Si8-C11-N12-O13 88° | 0.81 |